Calculated reaction enthalpies from bond strengths (isolated molecules, 298.15 K, bond dissociation enthalpies in kJ/mol, machine-learned potential, ±2 kJ/mol)

C#CC1CCCC(c2ccccc2)C1 + Cl (hydrogen chloride) → C#CC1CCCC(Cl)(c2ccccc2)C1 + [H][H] (hydrogen)
Broken: C-H in C#CC1CCCC(c2ccccc2)C1 369.9, Cl-H in Cl (hydrogen chloride) 431.1
Formed: C-Cl in C#CC1CCCC(Cl)(c2ccccc2)C1 309.5, H-H in [H][H] (hydrogen) 435.4
ΔH = 801.0 - 744.9 = 56.1 kJ/mol

C=CC1CCCC(C(N)=O)C1 + F (hydrogen fluoride) → NF + C=CC1CCCC(C=O)C1
Broken: N-C in C=CC1CCCC(C(N)=O)C1 411.3, F-H in F (hydrogen fluoride) 570.3
Formed: N-F in NF 291.8, C-H in C=CC1CCCC(C=O)C1 373.2
ΔH = 981.6 - 665.0 = 316.6 kJ/mol